**Enthalpies of homolysis of COc1ccc(CO)nn1 (computed, isolated molecules, 298.15 K, ±0.5 kcal/mol)**

bond  radicals formed           enthalpy of homolysis (kcal/mol)
C-H   COc1[c]cc(CO)nn1 + [H]    113.4
C-H   COc1c[c]c(CO)nn1 + [H]    111.8
O-H   COc1ccc(C[O])nn1 + [H]    106.6
C-O   C[O] + OCc1cc[c]nn1       105.8
C-C   COc1cc[c]nn1 + [CH2]O     99.4
C-H   [CH2]Oc1ccc(CO)nn1 + [H]  99.2
C-O   [CH2]c1ccc(OC)nn1 + [OH]  84.7
C-H   COc1ccc([CH]O)nn1 + [H]   80.3
C-O   [CH3] + [O]c1ccc(CO)nn1   76.7